**Acidities of C#CC1CCC(CC#N)C1=O, calculated (isolated molecules, 298.15 K, ±2 kJ/mol)**

ion formed,atom,deprotonation enthalpy (kJ/mol)
C#C[C-]1CCC(CC#N)C1=O,C,1410
C#CC1CC[C-](CC#N)C1=O,C,1452
C#CC1CCC([CH-]C#N)C1=O,C,1510
[C-]#CC1CCC(CC#N)C1=O,C,1518